# Reaction thermochemistry (computed, isolated molecules, 298.15 K, ±0.5 to 1.1 kcal/mol)

reaction	heat of reaction (kcal/mol)	Gibbs energy of reaction (kcal/mol)
NC1CCCC(O)C1 -> NC1CCCC(=O)C1 + hydrogen, [H][H]	16.6	6.9
NC1CCCC(O)C1 -> NC1C=CCCC1 + water, O	13.1	0.7
NC1CCCC(O)C1 -> NC1CC=CCC1 + water, O	12.1	-0.2
NC1CCCC(O)C1 + chlorine, ClCl -> NC1CCCC(O)(Cl)C1 + hydrogen chloride, Cl	-34.8	-34.0
NC1CCCC(O)C1 + chlorine, ClCl -> NC1CCC(Cl)C(O)C1 + hydrogen chloride, Cl	-31.5	-31.7
CC(N=[N+]=[N-])c1cccs1 + methane, C -> CCN=[N+]=[N-] + 2-methylthiophene, Cc1cccs1	4.9	1.9
CC(N=[N+]=[N-])c1cccs1 + methane, C -> ethane, CC + [N-]=[N+]=NCc1cccs1	6.2	5.1
CC(N=[N+]=[N-])c1cccs1 + chlorine, ClCl -> CC(N=[N+]=[N-])c1sccc1Cl + hydrogen chloride, Cl	-27.2	-26.5
CC(N=[N+]=[N-])c1cccs1 + chlorine, ClCl -> [N-]=[N+]=NC(CCl)c1cccs1 + hydrogen chloride, Cl	-26.7	-26.2
CC(N=[N+]=[N-])c1cccs1 + acetylene, C#C -> CC(c1cccs1)n1ccnn1	-64.9	-52.1
CC(N=[N+]=[N-])c1cccs1 + chlorine, ClCl -> CC(N=[N+]=[N-])c1ccc(Cl)s1 + hydrogen chloride, Cl	-25.2	-24.8
CC(N=[N+]=[N-])c1cccs1 + hydrogen, [H][H] -> CC(N)c1cccs1 + nitrogen, N#N	-76.5	-78.3
CC(N=[N+]=[N-])c1cccs1 + nitric acid, O[N+](=O)[O-] -> CC(N=[N+]=[N-])c1sccc1[N+](=O)[O-] + water, O	-28.3	-26.4
O=C(O)C(COC(F)(F)F)c1ccccc1 + chlorine, ClCl -> O=C(O)C(Cl)(COC(F)(F)F)c1ccccc1 + hydrogen chloride, Cl	-23.0	-21.8
O=C(O)C(COC(F)(F)F)c1ccccc1 + nitric acid, O[N+](=O)[O-] -> O=C(O)C(COC(F)(F)F)c1ccccc1[N+](=O)[O-] + water, O	-26.7	-24.0
O=C(O)C(COC(F)(F)F)c1ccccc1 + methane, C -> toluene, Cc1ccccc1 + O=C(O)CCOC(F)(F)F	3.1	-0.6
O=C(O)C(COC(F)(F)F)c1ccccc1 + chlorine, ClCl -> O=C(O)C(COC(F)(F)F)c1ccc(Cl)cc1 + hydrogen chloride, Cl	-29.0	-28.2
O=C(O)C(COC(F)(F)F)c1ccccc1 + chlorine, ClCl -> O=C(O)C(COC(F)(F)F)c1ccccc1Cl + hydrogen chloride, Cl	-28.8	-27.8
O=C(O)C(COC(F)(F)F)c1ccccc1 + chlorine, ClCl -> O=C(O)C(c1ccccc1)C(Cl)OC(F)(F)F + hydrogen chloride, Cl	-27.7	-26.7
O=C(O)C(COC(F)(F)F)c1ccccc1 + methanol, CO -> COC(=O)C(COC(F)(F)F)c1ccccc1 + water, O	-5.5	-4.1
O=C(O)C(COC(F)(F)F)c1ccccc1 + methane, C -> acetic acid, CC(=O)O + FC(F)(F)OCCc1ccccc1	1.5	-1.8
CCCC(=O)OCC=O + water, O -> CCCC(=O)OCC(O)O	-9.8	2.0
CCCC(=O)OCC=O + water, O -> CCCC(=O)O + O=CCO	0.9	-0.5
CCCC(=O)OCC=O + methanol, CO -> CCCC(=O)OCC(O)OC	-14.6	-1.5
CCCC(=O)OCC=O + methylamine, CN -> CCCC(=O)OCC=NC + water, O	-4.6	-3.6
CCCC(=O)OCC=O + methane, C -> CC(=O)OCC=O + propane, CCC	2.9	0.6
CCCC(=O)OCC=O + chlorine, ClCl -> CCCC(=O)OC(Cl)C=O + hydrogen chloride, Cl	-26.4	-26.0
CCCC(=O)OCC=O + methane, C -> ethane, CC + CCC(=O)OCC=O	2.7	1.4
CCCC(=O)OCC=O + hydrogen peroxide, OO -> CCCC(=O)OCC(=O)O + water, O	-88.3	-86.9
CC(C)C(C)OCc1ncc(S(C)(=O)=O)cc1F + methane, C -> ethane, CC + CC(C)COCc1ncc(S(C)(=O)=O)cc1F	5.0	3.8
CC(C)C(C)OCc1ncc(S(C)(=O)=O)cc1F + nitric acid, O[N+](=O)[O-] -> CC(C)C(C)OCc1nc([N+](=O)[O-])c(S(C)(=O)=O)cc1F + water, O	-23.6	-21.4
CC(C)C(C)OCc1ncc(S(C)(=O)=O)cc1F + methane, C -> isobutane, CC(C)C + CCOCc1ncc(S(C)(=O)=O)cc1F	5.1	2.8
CC(C)C(C)OCc1ncc(S(C)(=O)=O)cc1F + chlorine, ClCl -> CC(C)C(C)OCc1ncc(S(C)(=O)=O)c(Cl)c1F + hydrogen chloride, Cl	-24.4	-23.1
CC(C)C(C)OCc1ncc(S(C)(=O)=O)cc1F + chlorine, ClCl -> CC(C)C(C)OCc1ncc(S(=O)(=O)CCl)cc1F + hydrogen chloride, Cl	-23.8	-22.5
CC(C)C(C)OCc1ncc(S(C)(=O)=O)cc1F + chlorine, ClCl -> CC(C)C(CCl)OCc1ncc(S(C)(=O)=O)cc1F + hydrogen chloride, Cl	-28.2	-26.8
CC(C)C(C)OCc1ncc(S(C)(=O)=O)cc1F + nitric acid, O[N+](=O)[O-] -> CC(C)C(C)OCc1ncc(S(C)(=O)=O)c([N+](=O)[O-])c1F + water, O	-18.3	-16.1
CC(C)C(C)OCc1ncc(S(C)(=O)=O)cc1F + chlorine, ClCl -> CC(C)C(C)OCc1nc(Cl)c(S(C)(=O)=O)cc1F + hydrogen chloride, Cl	-27.6	-26.4
C#CCC(O)(C#N)CC=O + methane, C -> C#CCC(O)(C#N)CC + formaldehyde, C=O	9.5	8.0
C#CCC(O)(C#N)CC=O + hydrogen peroxide, OO -> C#CCC(O)(C#N)CC(=O)O + water, O	-89.0	-87.7
C#CCC(O)(C#N)CC=O + water, O -> C#CCC(O)(C#N)CC(O)O	-9.1	2.9
C#CCC(O)(C#N)CC=O + chlorine, ClCl -> C#CCC(O)(C#N)C(Cl)C=O + hydrogen chloride, Cl	-25.1	-24.4
C#CCC(O)(C#N)CC=O -> C#CCC(C#N)=CC=O + water, O	9.0	-3.1
C#CCC(O)(C#N)CC=O + methylamine, CN -> C#CCC(O)(C#N)CC=NC + water, O	-8.2	-6.8
C#CCC(O)(C#N)CC=O + methanol, CO -> C#CCC(O)(C#N)CC(O)OC	-12.2	0.9
C#CCC(O)(C#N)CC=O + hydrogen, [H][H] -> C=CCC(O)(C#N)CC=O	-41.1	-32.3